Computed bond lengths and angles (isolated molecules, atoms numbered as in the SMILES, hydrogens last):

COC(=O)C[C@@H](C)CBr:

| bond | length (Å) |
| --- | --- |
| C1-O2 | 1.432 |
| O2-C3 | 1.341 |
| C3=O4 | 1.206 |
| C3-C5 | 1.505 |
| C5-C6 | 1.522 |
| C6-C7 | 1.522 |
| C6-C8 | 1.519 |
| C8-Br9 | 1.956 |

| angle | value (degrees) |
| --- | --- |
| C1-O2-C3 | 114.5 |
| O2-C3-O4 | 123.3 |
| O2-C3-C5 | 111.1 |
| O4-C3-C5 | 125.5 |
| C3-C5-C6 | 113.7 |
| C5-C6-C7 | 110.4 |
| C5-C6-C8 | 112.8 |
| C7-C6-C8 | 112.2 |
| C6-C8-Br9 | 113.0 |

COC(=O)C[C@@H](C)CC(F)(F)F:

| bond | length (Å) |
| --- | --- |
| C1-O2 | 1.432 |
| O2-C3 | 1.342 |
| C3=O4 | 1.206 |
| C3-C5 | 1.507 |
| C5-C6 | 1.528 |
| C6-C7 | 1.526 |
| C6-C8 | 1.530 |
| C8-C9 | 1.503 |
| C9-F10 | 1.343 |
| C9-F11 | 1.339 |
| C9-F12 | 1.343 |

| angle | value (degrees) |
| --- | --- |
| C1-O2-C3 | 114.6 |
| O2-C3-O4 | 123.1 |
| O2-C3-C5 | 110.4 |
| O4-C3-C5 | 126.5 |
| C3-C5-C6 | 115.5 |
| C5-C6-C7 | 111.5 |
| C5-C6-C8 | 114.7 |
| C7-C6-C8 | 109.3 |
| C6-C8-C9 | 114.9 |
| C8-C9-F10 | 112.6 |
| C8-C9-F11 | 111.3 |
| C8-C9-F12 | 112.3 |
| F10-C9-F11 | 106.7 |
| F10-C9-F12 | 106.6 |